Conformers (computed, gas phase, atoms numbered as in the SMILES, hydrogens last, ±0.4 kJ/mol):

CO[C@@]1(B(O)O)[C@H](C#N)OC[C@H]1S(=O)(=O)Nc1ccccn1:

conformer	shape	energy above the lowest (kJ/mol)
1	C1-O2-C3-B4 -77°; O2-C3-B4-O5 -162°; C3-B4-O5-H26 179°; C3-B4-O6-H27 -175°; C11-C12-S13-O14 -65°; hydrogen bond N16-H···O2 2.17 Å	0.00
2	C1-O2-C3-B4 -74°; O2-C3-B4-O5 -164°; C3-B4-O5-H26 178°; C3-B4-O6-H27 -175°; C11-C12-S13-O14 -64°	6.52
3	C1-O2-C3-B4 -71°; O2-C3-B4-O5 -179°; C3-B4-O5-H26 -177°; C3-B4-O6-H27 -178°; C11-C12-S13-O14 -61°; hydrogen bond N16-H···O2 2.15 Å	7.67
4	C1-O2-C3-B4 -61°; O2-C3-B4-O5 -162°; C3-B4-O5-H26 -179°; C3-B4-O6-H27 -176°; C11-C12-S13-O14 162°	8.42
5	C1-O2-C3-B4 -55°; O2-C3-B4-O5 30°; C3-B4-O5-H26 -178°; C3-B4-O6-H27 -171°; C11-C12-S13-O14 31°	12.06

CO[C@@]1(B(O)O)C[C@@H](CO)S[C@@H]2CCCC[C@@H]21:

conformer	shape	energy above the lowest (kJ/mol)
1	C1-O2-C3-B4 174°; O2-C3-B4-O5 -11°; C3-B4-O5-H21 2°; C3-B4-O6-H22 -175°; C7-C8-C9-O10 -173°; O2 on C3 equatorial; B4 on C3 axial; C9 on C8 equatorial; C13 on C12 axial; C16 on C17 equatorial; S11 on C12 equatorial; C3 on C17 axial; hydrogen bond O5-H···O2 1.96 Å	0.00
2	C1-O2-C3-B4 -66°; O2-C3-B4-O5 -20°; C3-B4-O5-H21 179°; C3-B4-O6-H22 -179°; C7-C8-C9-O10 56°; O2 on C3 equatorial; B4 on C3 axial; C9 on C8 equatorial; C13 on C12 axial; C16 on C17 equatorial; S11 on C12 equatorial; C3 on C17 axial	31.98
3	C1-O2-C3-B4 83°; O2-C3-B4-O5 8°; C3-B4-O5-H21 0°; C3-B4-O6-H22 -172°; C7-C8-C9-O10 -64°; O2 on C3 equatorial; B4 on C3 axial; C9 on C8 equatorial; C13 on C12 axial; C16 on C17 equatorial; S11 on C12 equatorial; C3 on C17 axial; hydrogen bond O5-H···O2 2.09 Å	33.28
4	C1-O2-C3-B4 -67°; O2-C3-B4-O5 -21°; C3-B4-O5-H21 180°; C3-B4-O6-H22 -179°; C7-C8-C9-O10 -63°; O2 on C3 equatorial; B4 on C3 axial; C9 on C8 equatorial; C13 on C12 axial; C16 on C17 equatorial; S11 on C12 equatorial; C3 on C17 axial	35.29
5	C1-O2-C3-B4 -163°; O2-C3-B4-O5 154°; C3-B4-O5-H21 -178°; C3-B4-O6-H22 178°; C7-C8-C9-O10 -63°; O2 on C3 equatorial; B4 on C3 axial; C9 on C8 equatorial; C13 on C12 axial; C16 on C17 equatorial; S11 on C12 equatorial; C3 on C17 axial	44.54

CO[C@@]1(B(O)O)C[C@@H](CO)S[C@H]2CCCC[C@H]21:

conformer	shape	energy above the lowest (kJ/mol)
1	C1-O2-C3-B4 -85°; O2-C3-B4-O5 171°; C3-B4-O5-H21 177°; C3-B4-O6-H22 -1°; C7-C8-C9-O10 -57°; hydrogen bond O6-H···O2 2.15 Å	0.00
2	C1-O2-C3-B4 63°; O2-C3-B4-O5 73°; C3-B4-O5-H21 -176°; C3-B4-O6-H22 178°; C7-C8-C9-O10 57°	11.84
3	C1-O2-C3-B4 -70°; O2-C3-B4-O5 97°; C3-B4-O5-H21 -178°; C3-B4-O6-H22 175°; C7-C8-C9-O10 -172°	11.87

COC1(B(O)O)CCCCCC1:

conformer	shape	energy above the lowest (kJ/mol)
1	C1-O2-C3-B4 -72°; O2-C3-B4-O5 -23°; C3-B4-O5-H16 3°; C3-B4-O6-H17 175°; hydrogen bond O5-H···O2 2.26 Å	0.00
2	C1-O2-C3-B4 178°; O2-C3-B4-O5 173°; C3-B4-O5-H16 -179°; C3-B4-O6-H17 2°; hydrogen bond O6-H···O2 1.96 Å	5.81
3	C1-O2-C3-B4 62°; O2-C3-B4-O5 -150°; C3-B4-O5-H16 6°; C3-B4-O6-H17 176°	14.73
4	C1-O2-C3-B4 44°; O2-C3-B4-O5 63°; C3-B4-O5-H16 -178°; C3-B4-O6-H17 0°	25.43
5	C1-O2-C3-B4 75°; O2-C3-B4-O5 95°; C3-B4-O5-H16 -175°; C3-B4-O6-H17 177°	33.17

CO[C@@]1(B(O)O)Cc2c(Cl)[nH]c(C)c2CCS1:

conformer	shape	energy above the lowest (kJ/mol)
1	C1-O2-C3-B4 57°; O2-C3-B4-O5 -154°; C3-B4-O5-H21 4°; C3-B4-O6-H22 174°	0.00
2	C1-O2-C3-B4 66°; O2-C3-B4-O5 27°; C3-B4-O5-H21 -3°; C3-B4-O6-H22 3°	0.67
3	C1-O2-C3-B4 67°; O2-C3-B4-O5 27°; C3-B4-O5-H21 -3°; C3-B4-O6-H22 6°	4.49
4	C1-O2-C3-B4 -170°; O2-C3-B4-O5 89°; C3-B4-O5-H21 -175°; C3-B4-O6-H22 -2°	10.05
5	C1-O2-C3-B4 54°; O2-C3-B4-O5 51°; C3-B4-O5-H21 177°; C3-B4-O6-H22 -179°	30.35

CO[C@@]1(Br)CCN[C@@H](CO)S1:

conformer	shape	energy above the lowest (kJ/mol)
1	C1-O2-C3-Br4 69°; N7-C8-C9-O10 -60°; C8-C9-O10-H23 42°; O2 on C3 equatorial; Br4 on C3 axial; C9 on C8 equatorial; hydrogen bond O10-H···N7 2.30 Å	0.00
2	C1-O2-C3-Br4 -69°; N7-C8-C9-O10 -60°; C8-C9-O10-H23 42°; O2 on C3 equatorial; Br4 on C3 axial; C9 on C8 equatorial; hydrogen bond O10-H···N7 2.30 Å	9.72
3	C1-O2-C3-Br4 69°; N7-C8-C9-O10 180°; C8-C9-O10-H23 -178°; O2 on C3 equatorial; Br4 on C3 axial; C9 on C8 equatorial	13.41
4	C1-O2-C3-Br4 69°; N7-C8-C9-O10 -62°; C8-C9-O10-H23 -75°; O2 on C3 equatorial; Br4 on C3 axial; C9 on C8 equatorial	14.69
5	C1-O2-C3-Br4 69°; N7-C8-C9-O10 -63°; C8-C9-O10-H23 172°; O2 on C3 equatorial; Br4 on C3 axial; C9 on C8 equatorial	15.54